# Bond dissociation enthalpies of CN(C)c1cccc([N+](=O)[O-])c1, computed (isolated molecules, 298.15 K, ±0.5 kcal/mol)

| bond | radicals formed | bond dissociation enthalpy (kcal/mol) |
| --- | --- | --- |
| C-N | methyl radical ([CH3]) + C[N]c1cccc([N+](=O)[O-])c1 | 71.7 |
| C-N | C[N]C + O=[N+]([O-])c1c[c]ccc1 | 96.4 |
| C-H | [CH2]N(C)c1cccc([N+](=O)[O-])c1 + hydrogen atom ([H]) | 90.6 |
| C-H | CN(C)c1[c]ccc([N+](=O)[O-])c1 + hydrogen atom ([H]) | 111.8 |
| C-H | CN(C)c1c[c]cc([N+](=O)[O-])c1 + hydrogen atom ([H]) | 112.9 |
| C-H | CN(C)c1cc[c]c([N+](=O)[O-])c1 + hydrogen atom ([H]) | 116.5 |
| C-H | CN(C)c1[c]c([N+](=O)[O-])ccc1 + hydrogen atom ([H]) | 114.1 |
| C-N | CN(C)c1c[c]ccc1 + O=[N+][O-] | 74.4 |